## Calculated molecules in contact (gas phase, best geometry found, against the relaxed molecules far apart, ±0.4 kJ/mol)

| pair | binding energy (kJ/mol) | closest contact |
| --- | --- | --- |
| C#CC[C@@H](O)Cl with furan, c1ccoc1 | 24 | H···O 1.99 Å |

20
C#CC[C@@H](O)Cl and c1ccoc1, binding energy 24 kJ/mol
C 1.404 0.064 1.323
C 1.925 -0.281 0.294
C 2.495 -0.718 -0.976
C 1.509 -0.590 -2.132
O 0.328 -1.256 -1.939
Cl 1.222 1.179 -2.461
H 0.934 0.376 2.224
H 2.767 -1.773 -0.907
H 3.395 -0.150 -1.207
H 1.951 -0.967 -3.048
H -0.110 -0.925 -1.142
C -2.063 1.557 1.338
C -2.380 0.339 2.027
C -2.036 -0.667 1.190
O -1.532 -0.167 0.027
C -1.552 1.191 0.140
H -2.199 2.564 1.689
H -2.812 0.231 3.005
H -2.086 -1.738 1.257
H -1.158 1.733 -0.700